Computed deprotonation enthalpies of COc1coc(C(C)=O)n1 (isolated molecules, 298.15 K, ±0.5 kcal/mol)

ion formed,atom,deprotonation enthalpy (kcal/mol)
[CH2-]C(=O)c1nc(OC)co1,C,358.0